Vibrations (calculated, isolated molecules, harmonic)

CC(=O)NC(C)(C)c1c[nH]c(O)c1, C9H14N2O2

Harmonic vibrations (cm^-1): 44, 53, 74, 82, 109, 178, 205, 209, 248, 261, 282, 315, 326, 333, 364, 427, 434, 444, 495, 513, 546, 644, 647, 674, 686, 731, 736, 769, 844, 952, 968, 982, 994, 1014, 1029, 1052, 1058, 1119, 1130, 1173, 1206, 1223, 1244, 1284, 1307, 1356, 1394, 1404, 1412, 1429, 1479, 1483, 1491, 1502, 1506, 1522, 1543, 1553, 1588, 1642, 1736, 3042, 3047, 3055, 3117, 3123, 3139, 3147, 3148, 3151, 3245, 3282, 3645, 3691, 3868
Zero-point energy: 593.0 kJ/mol
Entropy at 298.15 K (vibrations below 60 cm^-1 counted as 60): 491.5 J/(mol K)
Rotational constants (GHz): 1.591, 0.431, 0.389

CC(=O)N[C@](C)([C@H]1C[C@H]2CCNC[C@]21C(F)F)C(C)(C)C, C16H28F2N2O

Harmonic vibrations (cm^-1): 36, 48, 60, 67, 76, 84, 94, 128, 144, 156, 186, 207, 228, 239, 251, 258, 262, 287, 292, 314, 328, 340, 343, 358, 370, 379, 403, 407, 417, 437, 470, 485, 490, 514, 560, 564, 578, 626, 634, 651, 699, 741, 768, 810, 825, 858, 875, 912, 931, 943, 950, 953, 959, 962, 976, 988, 994, 1016, 1030, 1038, 1047, 1051, 1056, 1065, 1091, 1111, 1121, 1138, 1152, 1168, 1191, 1200, 1216, 1219, 1241, 1252, 1256, 1267, 1270, 1275, 1292, 1303, 1329, 1350, 1362, 1374, 1382, 1389, 1396, 1401, 1402, 1406, 1419, 1422, 1428, 1438, 1475, 1480, 1482, 1488, 1490, 1491, 1494, 1498, 1501, 1504, 1506, 1508, 1516, 1519, 1525, 1544, 1756, 3022, 3022, 3029, 3033, 3035, 3040, 3046, 3048, 3055, 3070, 3070, 3071, 3077, 3091, 3099, 3102, 3110, 3114, 3120, 3123, 3123, 3129, 3138, 3155, 3158, 3178, 3523, 3654
Zero-point energy: 1134.6 kJ/mol
Entropy at 298.15 K (vibrations below 60 cm^-1 counted as 60): 636.2 J/(mol K)
Rotational constants (GHz): 0.440, 0.240, 0.213

CC(=O)N[C@](C)([C@@H]1C[C@H]2CCNC[C@]21C(F)F)C(C)(C)C, C16H28F2N2O

Harmonic vibrations (cm^-1): 33, 57, 69, 74, 81, 88, 120, 127, 140, 163, 184, 214, 216, 236, 251, 267, 281, 290, 301, 320, 335, 344, 351, 360, 377, 398, 403, 408, 434, 444, 471, 489, 498, 503, 547, 559, 583, 622, 630, 651, 721, 745, 770, 806, 838, 850, 884, 913, 924, 948, 950, 953, 961, 968, 981, 991, 1004, 1024, 1040, 1046, 1052, 1054, 1065, 1083, 1085, 1116, 1124, 1137, 1166, 1177, 1183, 1194, 1209, 1221, 1240, 1248, 1260, 1263, 1269, 1276, 1283, 1314, 1323, 1328, 1355, 1369, 1389, 1393, 1398, 1400, 1404, 1414, 1426, 1428, 1436, 1442, 1476, 1484, 1484, 1490, 1492, 1495, 1498, 1501, 1504, 1507, 1512, 1517, 1518, 1521, 1531, 1556, 1752, 2950, 2974, 3027, 3038, 3039, 3043, 3047, 3057, 3066, 3072, 3077, 3087, 3091, 3095, 3100, 3106, 3109, 3113, 3114, 3121, 3123, 3135, 3139, 3156, 3160, 3179, 3540, 3621
Zero-point energy: 1136.3 kJ/mol
Entropy at 298.15 K (vibrations below 60 cm^-1 counted as 60): 628.6 J/(mol K)
Rotational constants (GHz): 0.418, 0.265, 0.226